Distorted molecules, calculated positions (Å) and forces (eV/Å, ±0.009). Atoms in the order of the SMILES, hydrogens last

C[S@](=O)/C=C/[C@@H](C=O)CF

Energy above the relaxed shape: 1.195 eV

atom	x (Å)	y (Å)	z (Å)	Fx (eV/Å)	Fy (eV/Å)	Fz (eV/Å)
C1	0.430	2.363	-2.291	-0.835	4.007	3.308
S2	-1.022	2.052	-1.204	0.561	-2.624	-2.316
O3	-0.893	2.806	0.002	0.185	2.241	2.136
C4	-0.373	0.438	-0.726	-0.413	0.077	3.108
C5	-0.178	0.252	0.635	0.850	-2.732	-3.241
C6	0.343	-1.122	1.277	-2.907	2.104	-2.614
C7	-0.688	-1.439	2.391	3.400	5.352	-0.342
O8	-1.201	-2.465	2.441	-2.755	-4.229	0.810
C9	0.329	-2.225	0.215	2.930	-1.227	1.863
F10	1.421	-2.069	-0.721	-1.568	0.088	1.012
H11	1.278	2.333	-1.619	0.258	-0.059	-0.051
H12	0.298	3.401	-2.670	0.133	-0.711	0.190
H13	0.491	1.719	-3.045	0.143	-2.816	-3.005
H14	-0.299	-0.339	-1.442	0.218	-0.487	-0.658
H15	-0.357	1.063	1.241	-0.299	1.706	1.473
H16	1.326	-0.952	1.625	1.062	0.045	0.649
H17	-0.850	-0.523	3.105	-0.076	-1.423	-0.740
H18	0.587	-3.126	0.838	-0.311	0.401	-1.089
H19	-0.585	-2.412	-0.298	-0.574	0.288	-0.494

COCC(=N)C(C)=O

Energy above the relaxed shape: 0.326 eV

atom	x (Å)	y (Å)	z (Å)	Fx (eV/Å)	Fy (eV/Å)	Fz (eV/Å)
C1	2.990	-0.779	-0.242	-0.649	-1.317	1.554
O2	1.636	-0.712	-0.669	0.261	0.476	0.591
C3	0.830	-0.039	0.292	-0.538	-1.666	-0.389
C4	-0.593	-0.002	-0.279	1.651	1.676	4.493
N5	-0.955	-0.419	-1.363	0.052	-2.185	-4.017
C6	-1.584	0.677	0.641	0.100	1.148	1.486
C7	-2.990	0.812	0.153	0.569	-0.863	-0.511
O8	-1.233	1.153	1.736	-0.208	-1.049	-1.910
H9	3.423	0.183	-0.029	0.083	0.523	-0.156
H10	3.535	-1.318	-0.981	0.382	-0.079	-0.718
H11	3.084	-1.402	0.704	-0.269	0.713	-0.839
H12	1.158	0.959	0.457	0.389	0.947	0.142
H13	0.851	-0.569	1.273	-0.094	0.294	-0.598
H14	-0.124	-0.880	-1.832	-1.098	0.655	0.388
H15	-3.571	1.327	0.861	-0.645	0.675	0.860
H16	-3.414	-0.165	-0.037	-0.076	-0.342	0.056
H17	-3.014	1.292	-0.806	0.089	0.391	-0.430

C=CCC[C@](O)(C#N)CC(C)=O

Energy above the relaxed shape: 8.774 eV

atom	x (Å)	y (Å)	z (Å)	Fx (eV/Å)	Fy (eV/Å)	Fz (eV/Å)
C1	-0.756	-0.841	-3.813	12.629	-19.119	-5.447
C2	0.255	-1.896	-3.163	-12.393	15.353	8.607
C3	0.555	-1.574	-1.666	5.466	5.939	-4.576
C4	0.045	-0.177	-0.996	-3.898	-10.817	1.951
C5	0.504	-0.095	0.448	-0.660	-1.991	-1.184
O6	1.887	0.112	0.414	0.511	1.408	3.529
C7	0.096	-1.437	1.165	7.264	17.250	-13.605
N8	-0.234	-2.154	1.833	-6.768	-15.157	13.421
C9	-0.272	1.061	0.962	-0.860	1.234	4.669
C10	0.125	1.426	2.524	1.344	-1.742	-0.828
C11	-0.964	2.104	3.432	2.472	-0.665	-2.561
O12	1.247	1.020	2.901	-2.428	1.450	-0.146
H13	-1.158	-0.154	-3.532	-7.961	13.619	6.830
H14	-0.840	-1.043	-4.882	-0.131	0.162	0.220
H15	0.718	-2.407	-3.695	7.216	-8.590	-8.279
H16	0.589	-2.370	-1.091	-0.544	-3.636	3.165
H17	1.859	-1.295	-1.705	-3.289	-1.029	0.007
H18	-1.099	-0.446	-1.119	1.606	1.079	1.075
H19	0.153	0.622	-1.482	1.707	6.138	-4.067
H20	2.123	0.517	1.390	-0.880	-1.503	-3.064
H21	0.034	1.934	0.419	-0.240	0.481	-0.551
H22	-1.385	0.932	1.047	1.079	-0.024	-0.811
H23	-1.339	2.897	2.785	0.082	0.577	0.686
H24	-1.742	1.390	3.439	-0.886	-0.853	0.642
H25	-0.475	2.318	4.365	-0.439	0.435	0.318

CC#Cn1ccc(=O)cc1

Energy above the relaxed shape: 0.309 eV

atom	x (Å)	y (Å)	z (Å)	Fx (eV/Å)	Fy (eV/Å)	Fz (eV/Å)
C1	-0.977	-3.060	2.034	-1.751	0.034	1.339
C2	-0.619	-1.882	1.301	0.321	1.155	-1.093
C3	-0.327	-0.920	0.623	0.301	-0.196	0.332
N4	0.093	0.156	-0.114	-0.703	-0.372	-0.155
C5	-0.508	0.385	-1.361	-0.443	-0.810	1.120
C6	-0.212	1.475	-2.061	1.052	0.883	-0.649
C7	0.833	2.436	-1.650	-1.181	-1.622	1.417
O8	1.156	3.404	-2.284	0.499	1.146	-0.992
C9	1.356	2.126	-0.318	1.563	2.280	-0.448
C10	1.004	1.082	0.399	-1.864	-1.399	-2.046
H11	-1.942	-3.482	1.723	0.297	0.188	-0.323
H12	-0.259	-3.832	1.997	0.912	-0.748	-0.148
H13	-1.167	-2.820	3.094	0.334	0.016	-0.294
H14	-1.283	-0.343	-1.657	0.688	0.421	0.267
H15	-0.633	1.645	-3.023	-0.470	0.010	-0.495
H16	2.105	2.827	0.090	-0.511	-0.456	-0.244
H17	1.375	0.836	1.313	0.951	-0.528	2.414

CC#C[C@H](O)C(=O)CCOC

Energy above the relaxed shape: 0.376 eV

atom	x (Å)	y (Å)	z (Å)	Fx (eV/Å)	Fy (eV/Å)	Fz (eV/Å)
C1	0.706	-4.243	1.162	-0.524	1.445	-0.982
C2	0.050	-2.886	1.074	2.394	-4.792	0.187
C3	-0.495	-1.851	1.053	-1.571	4.030	-0.553
C4	-1.082	-0.510	0.883	-0.454	-0.017	1.658
O5	-2.435	-0.508	1.330	1.060	-0.285	0.526
C6	-0.972	0.006	-0.519	-2.121	-0.591	-0.822
O7	-2.051	0.204	-1.086	1.685	0.253	-0.013
C8	0.377	0.195	-1.135	0.794	0.871	1.232
C9	0.620	1.705	-1.334	-1.978	-0.826	0.590
O10	0.537	2.307	-0.049	0.524	-0.865	-0.790
C11	0.671	3.686	-0.146	-0.564	0.732	-0.260
H12	1.497	-4.328	0.387	-0.523	0.000	0.541
H13	-0.056	-5.004	0.996	0.181	-0.037	0.039
H14	1.135	-4.345	2.139	0.256	-0.232	0.408
H15	-0.553	0.230	1.500	0.234	-0.248	0.012
H16	-2.936	-0.260	0.567	-0.613	0.257	-0.887
H17	1.163	-0.250	-0.476	-0.633	0.431	-0.514
H18	0.409	-0.285	-2.079	-0.048	-0.529	-0.944
H19	-0.196	2.095	-1.983	0.421	-0.097	0.307
H20	1.545	1.873	-1.820	1.174	0.316	-0.322
H21	0.579	4.048	0.857	0.110	0.432	0.490
H22	-0.165	4.103	-0.733	0.263	0.011	0.028
H23	1.617	4.025	-0.588	-0.065	-0.259	0.068

CC#C[C@H]1C(=O)NC(=O)[C@@H]1C(C)C

Energy above the relaxed shape: 2.318 eV

atom	x (Å)	y (Å)	z (Å)	Fx (eV/Å)	Fy (eV/Å)	Fz (eV/Å)
C1	2.456	-2.940	1.686	5.652	-1.256	0.132
C2	1.770	-1.815	1.367	-2.789	4.427	-1.233
C3	1.202	-0.773	1.089	1.030	-2.069	0.171
C4	0.487	0.393	0.746	-2.410	2.941	-2.233
C5	1.256	1.738	0.899	-1.160	-2.180	1.578
O6	1.733	2.118	1.905	1.617	0.588	3.005
N7	1.192	2.484	-0.167	-1.330	-0.011	-4.845
C8	0.466	1.874	-1.270	0.592	2.808	2.062
O9	0.215	2.400	-2.298	0.108	1.001	-1.610
C10	-0.035	0.634	-0.822	3.455	-6.775	1.263
C11	-1.363	0.163	-1.214	-4.988	2.400	1.924
C12	-1.816	-1.249	-0.826	1.273	1.097	2.274
C13	-2.440	1.257	-0.552	2.512	-2.676	1.683
H14	3.567	-2.857	1.240	-2.006	0.055	1.199
H15	2.174	-3.806	1.218	-1.375	-2.127	-1.096
H16	2.552	-3.129	2.732	0.055	-0.037	0.724
H17	-0.464	0.481	1.318	0.785	0.075	0.101
H18	1.553	3.413	-0.221	0.278	0.325	0.068
H19	0.666	-0.139	-1.355	-0.660	1.181	0.544
H20	-1.580	0.341	-2.248	0.523	-0.141	-0.772
H21	-1.119	-1.870	-1.303	0.707	-1.562	-0.642
H22	-2.825	-1.498	-1.090	-0.389	0.174	-0.349
H23	-1.697	-1.427	0.300	-0.180	0.305	-1.488
H24	-3.407	1.034	-0.831	-2.017	-0.295	-1.188
H25	-2.505	1.164	0.569	0.587	0.172	-0.918
H26	-2.120	2.209	-0.835	0.130	1.583	-0.356

C=C(C)/C=C/[C@H](C=O)CC

Energy above the relaxed shape: 0.522 eV

atom	x (Å)	y (Å)	z (Å)	Fx (eV/Å)	Fy (eV/Å)	Fz (eV/Å)
C1	-2.388	-1.008	2.371	-0.076	0.011	0.010
C2	-1.932	-0.284	1.338	0.063	0.236	-0.058
C3	-2.857	0.489	0.447	0.781	3.169	0.115
C4	-0.497	-0.244	1.066	0.033	0.016	-0.038
C5	0.079	0.421	0.055	-0.018	-0.029	0.032
C6	1.558	0.457	-0.204	0.010	-0.008	-0.022
C7	2.045	1.857	0.110	0.013	0.035	0.012
O8	2.547	2.606	-0.692	-0.008	-0.019	0.005
C9	1.917	0.034	-1.624	-0.020	-0.014	-0.002
C10	1.577	-1.424	-1.896	0.016	0.008	-0.021
H11	-3.443	-1.061	2.600	0.005	0.013	0.004
H12	-1.709	-1.561	3.006	0.007	-0.020	-0.009
H13	-3.889	0.365	0.764	0.013	0.186	0.030
H14	-2.567	1.765	0.469	-0.874	-3.800	-0.083
H15	-2.772	0.154	-0.588	0.065	0.215	0.000
H16	0.132	-0.814	1.743	-0.004	0.001	-0.005
H17	-0.533	0.989	-0.638	-0.005	0.006	0.004
H18	2.045	-0.205	0.522	-0.001	0.000	0.004
H19	1.889	2.175	1.157	-0.001	-0.006	0.000
H20	1.394	0.686	-2.326	-0.003	0.002	0.000
H21	2.981	0.213	-1.785	0.014	0.006	0.002
H22	1.845	-1.704	-2.914	-0.001	0.003	0.013
H23	2.116	-2.082	-1.215	0.006	-0.009	0.006
H24	0.512	-1.613	-1.763	-0.016	0.000	0.001

C=CC/C=C/C=C/c1ccncc1

Energy above the relaxed shape: 5.937 eV

atom	x (Å)	y (Å)	z (Å)	Fx (eV/Å)	Fy (eV/Å)	Fz (eV/Å)
C1	3.857	0.828	3.918	14.002	13.727	9.628
C2	3.174	0.177	3.265	-3.972	-4.696	-14.002
C3	3.283	0.085	1.735	0.337	-4.131	-1.703
C4	2.009	0.371	0.977	2.460	7.914	4.629
C5	1.210	-0.324	0.287	0.024	-6.016	-1.379
C6	-0.022	0.006	-0.212	-5.628	0.500	-5.267
C7	-0.856	-0.798	-1.138	4.015	4.622	5.350
C8	-2.086	-0.454	-1.676	-1.652	0.289	-0.823
C9	-2.757	0.753	-1.536	-1.794	1.032	-2.034
C10	-3.945	1.071	-2.289	2.969	-4.040	1.154
N11	-4.431	0.060	-3.026	-2.632	1.614	-1.359
C12	-3.901	-1.147	-3.135	-0.359	-0.187	-0.483
C13	-2.719	-1.401	-2.461	-1.398	-2.296	-0.920
H14	3.911	1.090	5.024	-0.567	-1.066	-1.499
H15	4.766	1.575	3.378	-2.566	-2.182	1.380
H16	2.526	-0.353	3.649	-6.658	-5.332	3.404
H17	4.143	0.610	1.256	-0.639	-0.042	0.883
H18	3.490	-1.112	1.441	-0.246	2.754	0.920
H19	1.702	1.606	1.240	0.526	-3.452	-1.004
H20	1.553	-1.420	0.165	-0.689	1.473	-0.043
H21	-0.397	1.047	-0.258	0.701	-0.370	0.867
H22	-0.518	-1.732	-1.114	0.917	-4.068	-0.780
H23	-2.370	1.593	-1.072	1.118	1.141	1.389
H24	-4.372	2.044	-2.163	-0.654	0.134	-0.460
H25	-4.417	-1.994	-3.829	1.152	2.338	1.800
H26	-2.516	-2.469	-2.546	1.234	0.343	0.353